## Interaction energies (computed, gas phase, molecules kept rigid in the shapes that they have in contact, zero with the same shapes far apart, ±0.1 kcal/mol)

### C=CF and acetic acid, CC(=O)O, C···O

{"distance_angstrom": 2.78, "interaction_energy_kcal_per_mol": -1.1}
{"distance_angstrom": 2.98, "interaction_energy_kcal_per_mol": -3.0}
{"distance_angstrom": 3.18, "interaction_energy_kcal_per_mol": -3.5}
{"distance_angstrom": 3.38, "interaction_energy_kcal_per_mol": -3.2}
{"distance_angstrom": 3.58, "interaction_energy_kcal_per_mol": -2.8}
{"distance_angstrom": 3.88, "interaction_energy_kcal_per_mol": -2.1}
{"distance_angstrom": 4.18, "interaction_energy_kcal_per_mol": -1.6}
{"distance_angstrom": 4.68, "interaction_energy_kcal_per_mol": -1.0}
{"distance_angstrom": 5.18, "interaction_energy_kcal_per_mol": -0.6}
{"distance_angstrom": 6.18, "interaction_energy_kcal_per_mol": -0.3}
{"distance_angstrom": 7.18, "interaction_energy_kcal_per_mol": -0.2}
{"distance_angstrom": 9.18, "interaction_energy_kcal_per_mol": -0.1}

### [C-]#[N+]C[C@@H]1CO1 and hydrogen sulfide, S, C···S

{"distance_angstrom": 3.35, "interaction_energy_kcal_per_mol": -2.5}
{"distance_angstrom": 3.55, "interaction_energy_kcal_per_mol": -4.1}
{"distance_angstrom": 3.75, "interaction_energy_kcal_per_mol": -4.5}
{"distance_angstrom": 3.95, "interaction_energy_kcal_per_mol": -4.2}
{"distance_angstrom": 4.15, "interaction_energy_kcal_per_mol": -3.8}
{"distance_angstrom": 4.45, "interaction_energy_kcal_per_mol": -3.0}
{"distance_angstrom": 4.75, "interaction_energy_kcal_per_mol": -2.3}
{"distance_angstrom": 5.25, "interaction_energy_kcal_per_mol": -1.5}
{"distance_angstrom": 5.75, "interaction_energy_kcal_per_mol": -1.0}
{"distance_angstrom": 6.75, "interaction_energy_kcal_per_mol": -0.5}
{"distance_angstrom": 7.75, "interaction_energy_kcal_per_mol": -0.2}
{"distance_angstrom": 9.75, "interaction_energy_kcal_per_mol": -0.1}

### CS[C@@H]1C=N1 and 2-pyridone, O=c1cccc[nH]1, S···C

{"distance_angstrom": 3.11, "interaction_energy_kcal_per_mol": -4.8}
{"distance_angstrom": 3.31, "interaction_energy_kcal_per_mol": -6.4}
{"distance_angstrom": 3.51, "interaction_energy_kcal_per_mol": -6.9}
{"distance_angstrom": 3.71, "interaction_energy_kcal_per_mol": -6.6}
{"distance_angstrom": 3.91, "interaction_energy_kcal_per_mol": -6.0}
{"distance_angstrom": 4.21, "interaction_energy_kcal_per_mol": -4.9}
{"distance_angstrom": 4.51, "interaction_energy_kcal_per_mol": -3.9}
{"distance_angstrom": 5.01, "interaction_energy_kcal_per_mol": -2.6}
{"distance_angstrom": 5.51, "interaction_energy_kcal_per_mol": -1.7}
{"distance_angstrom": 6.51, "interaction_energy_kcal_per_mol": -0.8}
{"distance_angstrom": 7.51, "interaction_energy_kcal_per_mol": -0.5}
{"distance_angstrom": 9.51, "interaction_energy_kcal_per_mol": -0.2}

### CO[SiH2]Cl and formaldehyde, C=O, Si···O

{"distance_angstrom": 2.52, "interaction_energy_kcal_per_mol": -1.4}
{"distance_angstrom": 2.72, "interaction_energy_kcal_per_mol": -3.8}
{"distance_angstrom": 2.92, "interaction_energy_kcal_per_mol": -4.4}
{"distance_angstrom": 3.12, "interaction_energy_kcal_per_mol": -4.1}
{"distance_angstrom": 3.32, "interaction_energy_kcal_per_mol": -3.5}
{"distance_angstrom": 3.62, "interaction_energy_kcal_per_mol": -2.6}
{"distance_angstrom": 3.92, "interaction_energy_kcal_per_mol": -1.9}
{"distance_angstrom": 4.42, "interaction_energy_kcal_per_mol": -1.1}
{"distance_angstrom": 4.92, "interaction_energy_kcal_per_mol": -0.6}
{"distance_angstrom": 5.92, "interaction_energy_kcal_per_mol": -0.2}
{"distance_angstrom": 6.92, "interaction_energy_kcal_per_mol": -0.1}
{"distance_angstrom": 8.92, "interaction_energy_kcal_per_mol": 0.0}

### CC/C=C/C=O and uracil, O=c1cc[nH]c(=O)[nH]1, O···H

{"distance_angstrom": 1.45, "interaction_energy_kcal_per_mol": -5.2}
{"distance_angstrom": 1.65, "interaction_energy_kcal_per_mol": -11.4}
{"distance_angstrom": 1.85, "interaction_energy_kcal_per_mol": -12.7}
{"distance_angstrom": 2.05, "interaction_energy_kcal_per_mol": -12.0}
{"distance_angstrom": 2.25, "interaction_energy_kcal_per_mol": -10.6}
{"distance_angstrom": 2.55, "interaction_energy_kcal_per_mol": -8.3}
{"distance_angstrom": 2.85, "interaction_energy_kcal_per_mol": -6.4}
{"distance_angstrom": 3.35, "interaction_energy_kcal_per_mol": -4.2}
{"distance_angstrom": 3.85, "interaction_energy_kcal_per_mol": -2.9}
{"distance_angstrom": 4.85, "interaction_energy_kcal_per_mol": -1.5}
{"distance_angstrom": 5.85, "interaction_energy_kcal_per_mol": -0.9}
{"distance_angstrom": 7.85, "interaction_energy_kcal_per_mol": -0.4}

### COC(=N)C[SiH3] and methanol, CO, N···H

{"distance_angstrom": 1.53, "interaction_energy_kcal_per_mol": -3.0}
{"distance_angstrom": 1.73, "interaction_energy_kcal_per_mol": -7.1}
{"distance_angstrom": 1.93, "interaction_energy_kcal_per_mol": -8.0}
{"distance_angstrom": 2.13, "interaction_energy_kcal_per_mol": -7.5}
{"distance_angstrom": 2.33, "interaction_energy_kcal_per_mol": -6.5}
{"distance_angstrom": 2.63, "interaction_energy_kcal_per_mol": -4.9}
{"distance_angstrom": 2.93, "interaction_energy_kcal_per_mol": -3.6}
{"distance_angstrom": 3.43, "interaction_energy_kcal_per_mol": -2.1}
{"distance_angstrom": 3.93, "interaction_energy_kcal_per_mol": -1.3}
{"distance_angstrom": 4.93, "interaction_energy_kcal_per_mol": -0.5}
{"distance_angstrom": 5.93, "interaction_energy_kcal_per_mol": -0.2}
{"distance_angstrom": 7.93, "interaction_energy_kcal_per_mol": -0.1}